Conformers, computed (isolated molecules, atoms numbered as in the SMILES, hydrogens last, machine-learned potential, ±0.1 kcal/mol)

O=C(Cc1cccs1)/N=C\O:

conformer: shape | ΔE (kcal/mol)
- 1: O1-C2-C3-C4 107°; C2-C3-C4-C5 -106°; O1-C2-N9-C10 -1°; N9-C10-O11-H18 0°; hydrogen bond O11-H···O1 1.64 Å | 0.00
- 2: O1-C2-C3-C4 104°; C2-C3-C4-C5 -96°; O1-C2-N9-C10 -3°; N9-C10-O11-H18 1°; hydrogen bond O11-H···O1 1.64 Å | 0.02
- 3: O1-C2-C3-C4 -104°; C2-C3-C4-C5 -88°; O1-C2-N9-C10 3°; N9-C10-O11-H18 -1°; hydrogen bond O11-H···O1 1.64 Å | 0.09
- 4: O1-C2-C3-C4 -2°; C2-C3-C4-C5 100°; O1-C2-N9-C10 1°; N9-C10-O11-H18 0°; hydrogen bond O11-H···O1 1.64 Å | 0.17

C/N=C(/Cc1ccc(OC)cc1)C1CC1:

- 1: N2-C3-C4-C5 98°; C3-C4-C5-C6 133°; C7-C8-O9-C10 0°; N2-C3-C13-C14 126° | 0.00
- 2: N2-C3-C4-C5 105°; C3-C4-C5-C6 129°; C7-C8-O9-C10 179°; N2-C3-C13-C14 -109° | 0.07
- 3: N2-C3-C4-C5 -115°; C3-C4-C5-C6 71°; C7-C8-O9-C10 0°; N2-C3-C13-C14 -132° | 1.09
- 4: N2-C3-C4-C5 116°; C3-C4-C5-C6 112°; C7-C8-O9-C10 -1°; N2-C3-C13-C14 141° | 1.13
- 5: N2-C3-C4-C5 115°; C3-C4-C5-C6 -62°; C7-C8-O9-C10 0°; N2-C3-C13-C14 148° | 1.16

C/N=C(\Cc1ccc(OC)cc1)C1CC1:

- 1: N2-C3-C4-C5 113°; C3-C4-C5-C6 137°; C7-C8-O9-C10 179°; N2-C3-C13-C14 37° | 0.00
- 2: N2-C3-C4-C5 112°; C3-C4-C5-C6 134°; C7-C8-O9-C10 0°; N2-C3-C13-C14 38° | 0.03
- 3: N2-C3-C4-C5 -111°; C3-C4-C5-C6 46°; C7-C8-O9-C10 -179°; N2-C3-C13-C14 -45° | 0.05
- 4: N2-C3-C4-C5 82°; C3-C4-C5-C6 -153°; C7-C8-O9-C10 180°; N2-C3-C13-C14 -38° | 0.48
- 5: N2-C3-C4-C5 -71°; C3-C4-C5-C6 -44°; C7-C8-O9-C10 -178°; N2-C3-C13-C14 -19° | 0.54

OCc1ncccc1F:

- 1: H10-O1-C2-C3 1°; O1-C2-C3-N4 -1°; hydrogen bond O1-H···N4 1.99 Å | 0.00
- 2: H10-O1-C2-C3 69°; O1-C2-C3-N4 122° | 2.87
- 3: H10-O1-C2-C3 173°; O1-C2-C3-N4 105° | 4.28

O/N=C(/CC1CCC1)OC(F)(F)F:

- 1: H14-O1-N2-C3 -179°; N2-C3-C4-C5 -3°; C3-C4-C5-C6 -70°; N2-C3-O9-C10 147°; C3-O9-C10-F11 -169° | 0.00
- 2: H14-O1-N2-C3 180°; N2-C3-C4-C5 115°; C3-C4-C5-C6 -70°; N2-C3-O9-C10 -65°; C3-O9-C10-F11 112° | 0.13
- 3: H14-O1-N2-C3 179°; N2-C3-C4-C5 -108°; C3-C4-C5-C6 170°; N2-C3-O9-C10 -133°; C3-O9-C10-F11 164° | 0.16
- 4: H14-O1-N2-C3 -179°; N2-C3-C4-C5 4°; C3-C4-C5-C6 175°; N2-C3-O9-C10 67°; C3-O9-C10-F11 12° | 1.03

O/N=C(\CC1CCC1)OC(F)(F)F:

- 1: H14-O1-N2-C3 178°; N2-C3-C4-C5 104°; C3-C4-C5-C6 -173°; N2-C3-O9-C10 -6°; C3-O9-C10-F11 -177° | 0.00
- 2: H14-O1-N2-C3 -179°; N2-C3-C4-C5 -88°; C3-C4-C5-C6 -67°; N2-C3-O9-C10 8°; C3-O9-C10-F11 58° | 0.08
- 3: H14-O1-N2-C3 178°; N2-C3-C4-C5 92°; C3-C4-C5-C6 -52°; N2-C3-O9-C10 -3°; C3-O9-C10-F11 63° | 0.50
- 4: H14-O1-N2-C3 178°; N2-C3-C4-C5 82°; C3-C4-C5-C6 72°; N2-C3-O9-C10 -2°; C3-O9-C10-F11 63° | 1.00